## Geometry (computed, isolated molecules, Å, at the energy minimum)

### COC(=O)/C=C\[C@H](C=O)P(C)C, C8H13O3P

25
COC(=O)/C=C\[C@H](C=O)P(C)C C8H13O3P
H -0.39 0.82 1.55
C -0.94 -0.06 1.89
C 1.92 0.02 -0.11
O -2.26 -0.72 -2.87
C -0.94 -0.84 -0.86
H -0.24 -0.84 2.18
C 0.97 0.82 -0.90
O 3.10 0.66 -0.02
P -2.10 -0.68 0.62
C 4.10 -0.03 0.73
C -0.27 0.42 -1.24
H -0.24 -1.62 -0.55
H -2.11 -2.44 -1.83
H -0.86 1.08 -1.86
C -1.83 -1.38 -1.95
O 1.72 -1.06 0.40
H 1.33 1.77 -1.25
H -3.51 0.75 -0.75
H -1.53 0.22 2.77
H 4.30 -1.00 0.29
H -3.71 1.08 0.97
C -2.97 0.87 0.19
H 4.98 0.60 0.70
H -2.30 1.73 0.12
H 3.77 -0.17 1.76

Rotational constants (GHz): 1.343, 0.470, 0.405

### COC(=O)/C=C/[C@H](C=O)c1ccc([N+](=O)[O-])cc1, C12H11NO5

29
COC(=O)/C=C/[C@H](C=O)c1ccc([N+](=O)[O-])cc1 C12H11NO5
O 0.88 1.87 2.77
C 0.66 -0.07 1.36
H 3.08 -1.90 -2.22
H -5.95 -1.77 1.35
H 1.19 2.16 -0.11
C -5.40 -0.86 1.12
C -1.77 -0.59 1.31
H -1.60 -1.62 1.59
H -5.57 -0.55 0.09
C 1.43 0.02 0.05
H 1.84 -2.08 -0.07
O -3.53 0.93 0.74
N 3.54 0.31 -3.60
C 2.66 -1.03 -1.75
C -0.78 0.28 1.17
C 2.81 0.21 -2.33
H -1.02 1.31 0.90
H -5.69 -0.06 1.79
H 2.43 2.32 -2.26
C 1.60 1.27 -0.57
C 2.29 1.37 -1.77
C 1.35 0.84 2.36
H 0.75 -1.09 1.73
O 4.00 -0.72 -4.07
H 2.36 0.51 2.67
C 1.97 -1.12 -0.55
C -3.17 -0.17 1.09
O -4.02 -1.19 1.32
O 3.65 1.42 -4.11

Rotational constants (GHz): 0.712, 0.168, 0.152

### COC(=O)/C=C\[C@H](C=O)c1ccc([N+](=O)[O-])cc1, C12H11NO5

29
COC(=O)/C=C\[C@H](C=O)c1ccc([N+](=O)[O-])cc1 C12H11NO5
H -0.16 2.50 2.51
H 1.28 0.98 -0.82
C -0.32 -0.91 1.85
H 3.71 -4.33 0.02
O 2.26 -0.98 0.39
H 0.03 -2.97 1.80
H -1.26 -1.06 2.38
C 0.03 0.52 1.56
H 1.11 0.64 1.47
C -2.55 1.54 -1.05
C 0.21 1.15 -0.89
H -2.59 1.01 1.02
H 4.21 -2.71 0.59
O -1.13 1.11 3.59
C -0.45 1.45 2.65
H -3.61 1.70 -1.14
O -1.59 2.26 -4.39
H 0.24 1.68 -2.98
O 2.19 -3.20 0.72
C -1.73 1.72 -2.15
C 3.45 -3.28 0.05
H 3.36 -2.88 -0.96
N -2.34 2.11 -3.43
C -1.97 1.16 0.15
C -0.59 0.96 0.24
C 0.40 -1.99 1.54
O -3.55 2.27 -3.46
C -0.36 1.53 -2.10
C 1.69 -1.96 0.83

Rotational constants (GHz): 0.596, 0.226, 0.177

### COC(=O)/C=C/[C@H](C=O)c1ccco1, C10H10O4

24
COC(=O)/C=C/[C@H](C=O)c1ccco1 C10H10O4
H 0.67 -2.98 -0.15
O -0.49 2.17 2.97
C 0.60 -0.59 -3.87
H 0.88 2.47 4.49
H 1.24 0.52 -2.01
C 0.29 1.43 2.17
C -0.25 -1.05 -1.86
C 0.22 3.05 3.85
C -0.38 -2.66 0.00
H -1.61 0.63 1.39
C -0.53 0.55 1.30
O -1.20 -3.39 0.49
H 1.15 -0.31 0.43
H -1.76 -1.08 -0.35
O -0.83 -1.89 -2.76
C -0.30 -1.59 -3.98
O 1.49 1.49 2.16
C -0.68 -1.23 -0.44
H 0.82 3.75 3.27
H -0.53 3.56 4.43
H 1.17 -0.15 -4.67
H -0.67 -2.17 -4.81
C 0.64 -0.24 -2.48
C 0.06 -0.29 0.45

Rotational constants (GHz): 1.283, 0.308, 0.264